**Acidities of COc1cnsc1N (calculated, isolated molecules, 298.15 K, from a machine-learned potential, ±0.02 eV)**

ion formed: atom | deprotonation enthalpy (eV)
COc1cnsc1[NH-]: N | 15.242